Relaxed molecules: calculated positions (Å); atoms in the order of the SMILES, hydrogens last

**CP(C)[C@@H](O)/C=C/C1CC1**

atom	x (Å)	y (Å)	z (Å)
C1	2.167	-1.827	1.032
P2	2.196	-0.682	-0.407
C3	3.822	0.116	-0.102
C4	1.113	0.656	0.309
O5	1.201	1.737	-0.607
C6	-0.286	0.169	0.522
C7	-1.307	0.428	-0.299
C8	-2.681	-0.054	-0.094
C9	-3.833	0.835	-0.498
C10	-3.519	-0.388	-1.304
H11	2.333	-1.307	1.978
H12	2.952	-2.570	0.902
H13	1.214	-2.352	1.075
H14	3.927	0.442	0.934
H15	4.619	-0.590	-0.335
H16	3.922	0.978	-0.760
H17	1.542	0.945	1.279
H18	0.574	2.408	-0.325
H19	-0.449	-0.442	1.403
H20	-1.131	1.027	-1.188
H21	-2.834	-0.668	0.782
H22	-3.584	1.797	-0.922
H23	-4.714	0.823	0.123
H24	-3.057	-0.254	-2.270
H25	-4.190	-1.229	-1.230

**CSc1cnco1**

atom	x (Å)	y (Å)	z (Å)
C1	-0.047	1.294	-1.828
S2	1.026	-0.104	-1.469
C3	0.389	-0.480	0.099
C4	-0.585	0.019	0.901
N5	-0.630	-0.736	2.072
C6	0.290	-1.619	1.917
O7	0.966	-1.538	0.741
H8	0.112	2.092	-1.107
H9	-1.090	0.986	-1.828
H10	0.229	1.641	-2.819
H11	-1.247	0.846	0.733
H12	0.589	-2.402	2.589

**CC(C)(C)/C=C/C=C/C=C\S(C)(=O)=O**

atom	x (Å)	y (Å)	z (Å)
C1	-3.244	-0.254	2.531
C2	-2.565	-1.205	1.541
C3	-2.709	-2.643	2.051
C4	-3.234	-1.082	0.177
C5	-1.101	-0.866	1.493
C6	-0.400	-0.458	0.425
C7	1.014	-0.157	0.485
C8	1.737	0.261	-0.575
C9	3.146	0.546	-0.448
C10	3.990	1.021	-1.382
S11	3.559	1.423	-3.035
C12	2.932	3.071	-2.901
O13	2.478	0.591	-3.480
O14	4.782	1.476	-3.779
H15	-3.169	0.779	2.192
H16	-2.783	-0.323	3.518
H17	-4.300	-0.507	2.634
H18	-3.763	-2.904	2.149
H19	-2.243	-3.349	1.365
H20	-2.239	-2.758	3.030
H21	-3.174	-0.063	-0.205
H22	-2.776	-1.751	-0.551
H23	-4.289	-1.346	0.261
H24	-0.575	-0.970	2.440
H25	-0.883	-0.339	-0.538
H26	1.506	-0.285	1.445
H27	1.269	0.374	-1.543
H28	3.574	0.361	0.534
H29	5.032	1.205	-1.166
H30	2.677	3.380	-3.913
H31	3.706	3.713	-2.490
H32	2.048	3.060	-2.269

**C[S@@](=O)[C@H]1CC[C@H](C(C)(C)C)C1**

atom	x (Å)	y (Å)	z (Å)
C1	-3.053	-2.281	1.423
S2	-3.234	-0.724	0.545
O3	-2.952	0.351	1.531
C4	-1.762	-0.867	-0.505
C5	-1.763	0.291	-1.520
C6	-0.295	0.693	-1.628
C7	0.188	0.578	-0.182
C8	1.700	0.719	0.067
C9	2.524	-0.309	-0.706
C10	1.973	0.555	1.562
C11	2.141	2.121	-0.358
C12	-0.451	-0.735	0.297
H13	-3.847	-2.310	2.164
H14	-2.082	-2.312	1.913
H15	-3.168	-3.105	0.719
H16	-1.847	-1.833	-1.005
H17	-2.332	1.130	-1.111
H18	-2.218	0.009	-2.468
H19	-0.169	1.690	-2.047
H20	0.240	-0.014	-2.267
H21	-0.299	1.382	0.381
H22	3.584	-0.171	-0.484
H23	2.263	-1.332	-0.432
H24	2.398	-0.201	-1.784
H25	1.732	-0.453	1.902
H26	3.025	0.739	1.780
H27	1.375	1.259	2.145
H28	2.016	2.271	-1.430
H29	3.195	2.275	-0.120
H30	1.561	2.883	0.163
H31	-0.638	-0.708	1.370
H32	0.195	-1.587	0.084